Relaxed molecules, calculated positions (Å). Atoms in no particular order

atom x y z
C1 2.212 -0.225 0.983
C2 -2.456 -1.469 -0.555
H3 -0.820 1.864 -0.138
H4 -3.349 0.032 -1.352
C5 3.894 2.198 -1.123
O6 3.677 1.088 -0.275
C7 -1.552 -0.202 1.497
H8 4.961 2.222 -1.317
H9 0.359 -1.405 -2.068
C10 1.300 1.615 -0.278
H11 0.819 -1.384 2.104
O12 -1.505 -0.060 -2.234
H13 -1.259 -2.287 1.025
H14 -3.899 -1.447 1.416
C15 -2.040 -1.533 0.920
H16 3.590 3.129 -0.639
H17 -1.561 -0.324 2.580
C18 2.396 0.857 0.119
C19 -0.176 0.196 1.034
H20 3.355 2.089 -2.066
C21 0.028 1.276 0.188
O22 -0.296 -1.796 -1.475
H23 3.078 -0.795 1.290
H24 1.412 2.462 -0.938
H25 -2.277 0.577 1.251
C26 0.945 -0.544 1.432
O27 -3.575 -0.624 -0.680
O28 -3.154 -2.011 1.649
H29 -2.733 -2.486 -0.848
C30 -1.375 -1.012 -1.505

Bonds of each atom but hydrogen, with their lengths:
C1: C18 1.397, H23 1.081, C26 1.382
C2: C15 1.534, O27 1.408, H29 1.094, C30 1.510
C5: O6 1.414, H8 1.085, H16 1.092, H20 1.092
O6: C5 1.414, C18 1.360
C7: C15 1.531, H17 1.090, C19 1.505, H25 1.092
C10: C18 1.390, C21 1.396, H24 1.080
O12: C30 1.206
C15: C2 1.534, C7 1.531, H13 1.091, O28 1.415
C18: C1 1.397, O6 1.360, C10 1.390
C19: C7 1.505, C21 1.387, C26 1.401
C21: H3 1.082, C10 1.396, C19 1.387
O22: H9 0.966, C30 1.334
C26: C1 1.382, H11 1.083, C19 1.401
O27: C2 1.408, H4 0.966
O28: H14 0.963, C15 1.415
C30: C2 1.510, O12 1.206, O22 1.334

Double bond: O12=C30
Aromatic bonds: C1:C18, C1:C26, C10:C18, C10:C21, C19:C21, C19:C26

SMILES: COc1ccc(C[C@@H](O)[C@@H](O)C(=O)O)cc1

Atoms in the order of the SMILES: C5, O6, C18, C1, C26, C19, C7, C15, O28, C2, O27, C30, O12, O22, C21, C10


atom x y z
H1 -2.722 0.792 0.615
H2 2.607 -0.212 -1.844
C3 -0.467 -0.793 0.451
C4 1.747 -0.371 -1.206
H5 -0.768 -2.584 -0.693
H6 -1.499 -0.590 2.306
H7 -3.124 -0.665 -0.288
H8 1.189 -2.215 -2.152
C9 1.447 0.551 -0.208
H10 -1.899 -2.047 1.414
H11 -3.789 -0.420 1.330
H12 0.098 1.054 1.379
C13 2.298 1.773 -0.027
H14 2.564 1.911 1.022
C15 -0.150 -1.706 -0.557
C16 0.340 0.329 0.610
H17 1.108 2.938 -1.714
H18 3.220 1.689 -0.596
C19 0.949 -1.498 -1.379
C20 -1.690 -0.981 1.305
S21 1.448 3.320 -0.478
C22 -2.908 -0.277 0.707

Bonds of each atom but hydrogen, with their lengths:
C3: C15 1.396, C16 1.391, C20 1.503
C4: H2 1.083, C9 1.391, C19 1.392
C9: C4 1.391, C13 1.500, C16 1.394
C13: C9 1.500, H14 1.091, H18 1.087, S21 1.822
C15: C3 1.396, H5 1.082, C19 1.388
C16: C3 1.391, C9 1.394, H12 1.084
C19: C4 1.392, H8 1.081, C15 1.388
C20: C3 1.503, H6 1.091, H10 1.092, C22 1.529
S21: C13 1.822, H17 1.338
C22: H1 1.089, H7 1.090, H11 1.088, C20 1.529

Aromatic bonds: C3:C15, C3:C16, C4:C9, C4:C19, C9:C16, C15:C19

SMILES: CCc1cccc(CS)c1

Atoms in the order of the SMILES: C22, C20, C3, C15, C19, C4, C9, C13, S21, C16